Isomers of C7H13P, computed (isolated molecules, 298.15 K, ±1.5 kJ/mol)

isomer	ΔH relative to the lowest isomer listed (kJ/mol)
C=CC1(P(C)C)CC1	0
CC#C[P@H]CC(C)C	24